Enthalpies of isomers, computed (gas phase, 298.15 K, machine-learned potential, ±0.2 kcal/mol)

C8H18N2O2Si:

| isomer | enthalpy above the lowest of these (kcal/mol) |
| --- | --- |
| C[Si](C)(C)[C@@H]1CNCN[C@H]1C(=O)O | 0.0 |
| C[Si](C)(C)[C@@H]1CNCN[C@@H]1C(=O)O | 0.8 |

C8H14BrNO:

| isomer | enthalpy above the lowest of these (kcal/mol) |
| --- | --- |
| CN(C)[C@@H]1C[C@@H](Br)CCC1=O | 0.0 |
| CN(C)[C@@H]1C[C@H](Br)CCC1=O | 0.6 |

C9H14O2:

| isomer | enthalpy above the lowest of these (kcal/mol) |
| --- | --- |
| COC(=O)[C@@H]1C[C@H]2CC[C@H]2C1 | 0.0 |
| COC(=O)[C@H]1C[C@H]2CC[C@H]2C1 | 1.1 |
| COC(=O)C1C[C@@H]2CC[C@H]2C1 | 20.4 |

C7H7F2NO:

| isomer | enthalpy above the lowest of these (kcal/mol) |
| --- | --- |
| C=CO[C@@H](/C=C/C#N)C(F)F | 0.0 |
| C=CO[C@@H](/C=C\C#N)C(F)F | 0.0 |

C7H10O:

| isomer | enthalpy above the lowest of these (kcal/mol) |
| --- | --- |
| C#CC[C@@H]1CC[C@H]1O | 0.0 |
| C#CC[C@@H]1CC[C@@H]1O | 1.1 |

C17H26F3O3P:

| isomer | enthalpy above the lowest of these (kcal/mol) |
| --- | --- |
| C#C[C@@]1(P(C)C)[C@@H](OC(F)(F)F)COC[C@]1(C=O)CCC(C)(C)C | 0.0 |
| C#C[C@@]1(P(C)C)[C@H](OC(F)(F)F)COC[C@@]1(C=O)CCC(C)(C)C | 0.2 |
| C#C[C@@]1(P(C)C)[C@@H](OC(F)(F)F)COC[C@@]1(C=O)CCC(C)(C)C | 0.4 |
| C#C[C@@]1(P(C)C)[C@H](OC(F)(F)F)COC[C@]1(C=O)CCC(C)(C)C | 2.7 |

C10H14O2:

| isomer | enthalpy above the lowest of these (kcal/mol) |
| --- | --- |
| C=CC/C=C(\OC(C)=O)C1CC1 | 0.0 |
| C=CC/C=C(/OC(C)=O)C1CC1 | 0.5 |

C8H10O2:

| isomer | enthalpy above the lowest of these (kcal/mol) |
| --- | --- |
| O=C[C@@H]1C[C@H]1/C=C/[C@@H]1CO1 | 0.0 |
| O=C[C@@H]1C[C@@H]1/C=C/[C@@H]1CO1 | 2.2 |
| O=C[C@@H]1C[C@@H]1/C=C/[C@H]1CO1 | 2.3 |
| O=C[C@@H]1C[C@@H]1/C=C\[C@H]1CO1 | 2.7 |